Electron affinities of radicals, computed (gas phase, 298.15 K, ±1.8 kJ/mol)

| radical | anion | electron affinity (kJ/mol) |
| --- | --- | --- |
| C#CCC(O)C[O] | C#CCC(O)C[O-] | 249.5 |
| C#CCC(C[O])CO | C#CCC(C[O-])CO | 267.0 |
| C#CCC([O])CO | C#CCC([O-])CO | 267.5 |
| [C]#CCC(CO)CO | [C-]#CCC(CO)CO | 334.3 |
| [C]#CCC(O)CO | [C-]#CCC(O)CO | 336.7 |